## Proton affinities, calculated (gas phase, 298.15 K, ±0.02 eV)

### N#Cc1ccc(C(C=O)Cc2cccs2)cc1

{"ion_formed": "[NH+]#Cc1ccc(C(C=O)Cc2cccs2)cc1", "atom": "N", "proton_affinity_ev": 8.513}
{"ion_formed": "N#Cc1ccc(C(C=[OH+])Cc2cccs2)cc1", "atom": "O", "proton_affinity_ev": 8.282}

### NC(=O)C(C=O)CCF

{"ion_formed": "NC(=[OH+])C(C=O)CCF", "atom": "O", "proton_affinity_ev": 9.188}